Isomers (calculated, isolated molecules, 298.15 K)

C9H7F2N (±0.5 kcal/mol):

isomer: ΔH relative to the lowest isomer listed (kcal/mol)
- N#Cc1ccc(CC(F)F)cc1: 5.6
- CC#Cc1ncccc1C(F)F: 43.5
- N#C[C@H](c1ccccc1)C(F)F: 11.1
- FC(F)c1c[nH]c2ccccc12: 0.0
- N#CCc1ccc(C(F)F)cc1: 10.0

C10H9NO3 (±0.2 kcal/mol):

- C=C/C=C(/C(=O)C(N)=O)c1ccco1: 0.0
- C=C/C=C(\C(=O)C(N)=O)c1ccco1: 1.0

C10H18B2N2O8 (±0.3 kcal/mol):

- O=C(NB(O)O)[C@]1(C(=O)OC/C=N/O)CCCC[C@@H]1B(O)O: 2.6
- O=C(NB(O)O)[C@]1(C(=O)OC/C=N\O)CCCC[C@@H]1B(O)O: 5.9
- O=C(NB(O)O)[C@]1(C(=O)OC/C=N/O)CCCC[C@H]1B(O)O: 4.1
- O=C(NB(O)O)[C@]1(C(=O)OC/C=N\O)CCCC[C@H]1B(O)O: 0.0

C9H14N2 (±0.2 kcal/mol):

- CC(C)(C)/N=C/C=C\CC#N: 1.3
- CC(C)(C)/N=C\C=C/CC#N: 8.3
- CC(C)(C)/N=C/C=C/CC#N: 0.0
- CC(C)(C)/N=C\C=C\CC#N: 4.7

C4H5Cl (±0.15 kcal/mol):

- C=C/C=C/Cl: 0.3
- C=C/C=C\Cl: 0.0

C12H14ClNO3 (±0.7 kcal/mol):

- CN(C)CC(=O)OC(=O)Cc1ccc(Cl)cc1: 23.0
- CO/C(Cc1ccc(Cl)cc1)=N/CCC(=O)O: 19.0
- CC(=O)OCN(C)C(=O)Cc1ccc(Cl)cc1: 7.5
- COC(=O)CC(=O)N(C)Cc1ccc(Cl)cc1: 14.6
- CO/C(Cc1ccc(Cl)cc1)=N/COC(C)=O: 26.8
- COC(=O)CN(C)C(=O)Cc1ccc(Cl)cc1: 13.9
- CC(=O)CCC[C@H](Cl)c1ccc([N+](=O)[O-])cc1: 78.8
- CC(=O)OCC(=O)N(C)Cc1ccc(Cl)cc1: 12.4
- CC(=O)NC[C@H](OC(C)=O)c1ccc(Cl)cc1: 0.0
- COC(=O)C/C(=N\Cc1ccc(Cl)cc1)OC: 33.3
- COC(=O)C/N=C(\Cc1ccc(Cl)cc1)OC: 31.9
- CN(CCC(=O)O)C(=O)Cc1ccc(Cl)cc1: 2.4

C7H7F5O (±0.2 kcal/mol):

- C=C(CO/C=C\C(F)(F)F)C(F)F: 2.1
- C=C(CO/C=C/C(F)(F)F)C(F)F: 0.0

C13H11F3N4O3 (±1 kcal/mol):

- O/N=C\[C@H]1CCc2cc(C(F)(F)F)c([C@H](O)c3nnon3)cc21: 80.1
- CCOc1ccncc1C(=O)Nc1nncc(C(F)(F)F)c1O: 0.0
- O=C(O)OCCc1ncnnc1Nc1cccc(C(F)F)c1F: 4.1